## Bond strengths, calculated (gas phase, 298.15 K, machine-learned potential, ±2 kJ/mol)

### CC(C)(Cc1ccccc1)CS(C)(=O)=O

bond: radicals formed, bond dissociation enthalpy (kJ/mol)
C-S: CC(C)(Cc1ccccc1)C[S](=O)=O + [CH3], 297
C-S: [CH2]C(C)(C)Cc1ccccc1 + C[S](=O)=O, 303
C-C: C[C](C)CS(C)(=O)=O + [CH2]c1ccccc1, 305
C-C: [CH3] + C[C](Cc1ccccc1)CS(C)(=O)=O, 353
C-C: C[C](C)Cc1ccccc1 + [CH2]S(C)(=O)=O, 376
C-H: CC(C)([CH]c1ccccc1)CS(C)(=O)=O + [H], 387
C-H: CC(C)([CH]S(C)(=O)=O)Cc1ccccc1 + [H], 417
C-H: [CH2]C(C)(Cc1ccccc1)CS(C)(=O)=O + [H], 430
C-H: [CH2]S(=O)(=O)CC(C)(C)Cc1ccccc1 + [H], 439
C-C: [CH2]C(C)(C)CS(C)(=O)=O + [c]1ccccc1, 441
C-H: CC(C)(Cc1[c]cccc1)CS(C)(=O)=O + [H], 469
C-H: CC(C)(Cc1c[c]ccc1)CS(C)(=O)=O + [H], 470
C-H: CC(C)(Cc1cc[c]cc1)CS(C)(=O)=O + [H], 472

### COc1cc(S)nc(F)n1

C-O: [CH3] + [O]c1cc(S)nc(F)n1, 340
C-S: COc1c[c]nc(F)n1 + [SH], 365
S-H: COc1cc([S])nc(F)n1 + [H], 373
C-H: [CH2]Oc1cc(S)nc(F)n1 + [H], 416
C-O: C[O] + Fc1n[c]cc(S)n1, 451
C-H: COc1[c]c(S)nc(F)n1 + [H], 494
C-F: COc1cc(S)n[c]n1 + [F], 541

### C=CC(Cl)SC=CC1CO1

C-S: C=C[CH]Cl + [S]C=CC1CO1, 207
C-Cl: C=C[CH]SC=CC1CO1 + [Cl], 271
C-H: C=C[C](Cl)SC=CC1CO1 + [H], 339
C-S: C=CC([S])Cl + [CH]=CC1CO1, 370
C-H: C=CC(Cl)SC=C[C]1CO1 + [H], 383
C-C: [CH]=C + Cl[CH]SC=CC1CO1, 390
C-H: C=CC(Cl)SC=CC1[CH]O1 + [H], 435
C-H: C=CC(Cl)S[C]=CC1CO1 + [H], 446
C-C: [CH]=CSC(Cl)C=C + [CH]1CO1, 452
C-H: C=[C]C(Cl)SC=CC1CO1 + [H], 456
C-H: C=CC(Cl)SC=[C]C1CO1 + [H], 463
C-H: [CH]=CC(Cl)SC=CC1CO1 + [H], 471